## Calculated bonds broken and formed (isolated molecules, 298.15 K, bond dissociation enthalpies in kJ/mol, ±2 kJ/mol)

NC(C=O)C(=O)O + BrBr → Br + O=CC(NBr)C(=O)O; broken H-N in NC(C=O)C(=O)O 432.7, Br-Br in BrBr 192.5; formed H-Br in Br 364.7, N-Br in O=CC(NBr)C(=O)O 203.3; ΔH 625.2 - 568.0 = 57.2 kJ/mol

O=[N+]([O-])CC(F)F + Cl → FC(F)CCl + O=[NH+][O-]; broken C-N in O=[N+]([O-])CC(F)F 244.6, Cl-H in Cl 431.1; formed C-Cl in FC(F)CCl 350.5, N-H in O=[NH+][O-] 294.5; ΔH 675.7 - 645.0 = 30.7 kJ/mol

C=CCCOC=CSC + F → C=CCF + COC=CSC; broken C-C in C=CCCOC=CSC 311.7, F-H in F 570.3; formed C-F in C=CCF 407.0, C-H in COC=CSC 405.5; ΔH 882.0 - 812.5 = 69.5 kJ/mol

CC(=O)OC1CC1 + CCl → COC1CC1 + CC(=O)Cl; broken O-C in CC(=O)OC1CC1 360.4, C-Cl in CCl 349.7; formed O-C in COC1CC1 298.5, C-Cl in CC(=O)Cl 352.4; ΔH 710.1 - 650.9 = 59.2 kJ/mol